Electron affinities of radicals (computed, gas phase, 298.15 K, ±0.5 kcal/mol):

radical	anion	electron affinity (kcal/mol)
[NH]CNC(=O)CC(=O)OO	[NH-]CNC(=O)CC(=O)OO	38.2
[CH2]C(=O)Nc1cc2ccc(C(C)(C)C)cc2o1	[CH2-]C(=O)Nc1cc2ccc(C(C)(C)C)cc2o1	49.5
CC(=O)[N]c1cc2ccc(C(C)(C)C)cc2o1	CC(=O)[N-]c1cc2ccc(C(C)(C)C)cc2o1	61.6
NCNC(=O)CC(=O)O[O]	NCNC(=O)CC(=O)O[O-]	64.4
NCNC(=O)[CH]C(=O)OO	NCNC(=O)[CH-]C(=O)OO	75.3
NC[N]C(=O)CC(=O)OO	NC[N-]C(=O)CC(=O)OO	78.4